**Heats of reaction (computed, isolated molecules, 298.15 K, ±3 kJ/mol)**

reaction	type	heat of reaction (kJ/mol)	Gibbs energy of reaction (kJ/mol)	log10 K
CCCc1cccc(N(C)C)c1 + formamide, NC=O → CN(C)c1cccc(CCC(N)=O)c1 + methane, C	reverse of the exchange of groups with methane	-42.0	-29.8	5.2
CN(C)c1cc(CCC(N)=O)ccc1Cl + hydrogen chloride, Cl → CN(C)c1cccc(CCC(N)=O)c1 + chlorine, ClCl	reverse of the chlorination of the aromatic ring	115.7	111.1	-19.5
CC(O)(C#N)c1nn[nH]n1 → CC(=O)c1nn[nH]n1 + hydrogen cyanide, C#N	reverse of the addition of hydrogen cyanide to the carbonyl group	41.4	-7.0	1.2
O=C(CCl)c1nn[nH]n1 + hydrogen chloride, Cl → CC(=O)c1nn[nH]n1 + chlorine, ClCl	reverse of the chlorination of a saturated carbon	97.1	94.7	-16.6
CCCC[N+](=O)[O-] + COOC → COOCCCC[N+](=O)[O-] + methane, C	reverse of the exchange of groups with methane	-24.6	-11.1	1.9
COOCCCCN + 2 water, O → COOCCCC[N+](=O)[O-] + 3 hydrogen, [H][H]	reverse of the reduction of the nitro group with hydrogen	424.9	414.8	-72.7